Bonds broken and formed (calculated, isolated molecules, 298.15 K, bond dissociation enthalpies in kJ/mol, ±1.8 kJ/mol)

C=CC=NCF + water (O) -> C=CC=NO + fluoromethane (CF)
Broken: N-C in C=CC=NCF 345.2, O-H in water (O) 496.4
Formed: N-O in C=CC=NO 265.2, C-H in fluoromethane (CF) 422.7
ΔH = 841.6 - 687.9 = 153.7 kJ/mol